Bond lengths and angles (calculated, gas phase, atoms numbered as in the SMILES, hydrogens last):

**CC(C)c1c[nH]c(C2CC2)n1**

bond: length (Å)
C1-C2: 1.522
C2-C3: 1.527
C2-C4: 1.495
C4:C5: 1.367
C5:N6: 1.381
N6:C7: 1.358
C7-C8: 1.469
C8-C9: 1.509
C9-C10: 1.495
C7:N11: 1.313
N11:C4: 1.383
C10-C8: 1.507

angle: value (degrees)
C1-C2-C3: 111.0
C1-C2-C4: 111.8
C3-C2-C4: 110.4
C2-C4-C5: 129.4
C2-C4-N11: 120.8
C5-C4-N11: 109.8
C4-C5-N6: 105.4
C5-N6-C7: 107.5
N6-C7-C8: 122.9
N6-C7-N11: 111.2
C8-C7-N11: 125.9
C7-C8-C9: 118.2
C7-C8-C10: 118.3
C9-C8-C10: 59.4

**CC(C)c1c[nH]c(CN)n1**

bond: length (Å)
C1-C2: 1.522
C2-C3: 1.527
C2-C4: 1.496
C4:C5: 1.369
C5:N6: 1.377
N6:C7: 1.354
C7-C8: 1.492
C8-N9: 1.464
C7:N10: 1.312
N10:C4: 1.383

angle: value (degrees)
C1-C2-C3: 111.0
C1-C2-C4: 111.7
C3-C2-C4: 110.4
C2-C4-C5: 129.3
C2-C4-N10: 120.9
C5-C4-N10: 109.8
C4-C5-N6: 105.6
C5-N6-C7: 107.3
N6-C7-C8: 121.7
N6-C7-N10: 111.7
C8-C7-N10: 126.6
C7-C8-N9: 109.7
C7-N10-C4: 105.6

**CC(C)c1c[nH]c(F)n1**

bond: length (Å)
C1-C2: 1.527
C2-C3: 1.527
C2-C4: 1.494
C4:C5: 1.363
C5:N6: 1.389
N6:C7: 1.347
C7-F8: 1.318
C7:N9: 1.288
N9:C4: 1.394

angle: value (degrees)
C1-C2-C3: 110.5
C1-C2-C4: 110.6
C3-C2-C4: 110.7
C2-C4-C5: 129.2
C2-C4-N9: 120.6
C5-C4-N9: 110.2
C4-C5-N6: 105.7
C5-N6-C7: 105.3
N6-C7-F8: 119.5
N6-C7-N9: 114.8
F8-C7-N9: 125.7
C7-N9-C4: 104.0

**CC(C)c1c[nH]c(S(C)(=O)=O)n1**

bond: length (Å)
C1-C2: 1.522
C2-C3: 1.527
C2-C4: 1.496
C4:C5: 1.376
C5:N6: 1.369
N6:C7: 1.353
C7-S8: 1.755
S8-C9: 1.760
S8=O10: 1.427
S8=O11: 1.437
C7:N12: 1.311
N12:C4: 1.376

angle: value (degrees)
C1-C2-C3: 111.1
C1-C2-C4: 111.5
C3-C2-C4: 110.4
C2-C4-C5: 129.2
C2-C4-N12: 121.1
C5-C4-N12: 109.7
C4-C5-N6: 106.0
C5-N6-C7: 106.5
N6-C7-S8: 120.2
N6-C7-N12: 112.8
S8-C7-N12: 127.0
C7-S8-C9: 102.8
C7-S8-O10: 109.9
C7-S8-O11: 104.6